Effects of one substituent, calculated (gas phase, 298.15 K, from a machine-learned potential, ±0.5 kcal/mol):

**Bond dissociation enthalpy**

substituent: molecule, product, bond dissociation enthalpy (kcal/mol)
vinyl: C=CCC(=O)N(C)CC(=O)O, C=C[CH]C(=O)N(C)CC(=O)O + [H], 84.2
dimethylamino: CN(C)CC(=O)N(C)CC(=O)O, CN(C)[CH]C(=O)N(C)CC(=O)O + [H], 84.8
hydroxy: CN(CC(=O)O)C(=O)CO, CN(CC(=O)O)C(=O)[CH]O + [H], 85.4
ethynyl: C#CCC(=O)N(C)CC(=O)O, C#C[CH]C(=O)N(C)CC(=O)O + [H], 87.2
carboxy: CN(CC(=O)O)C(=O)CC(=O)O, CN(CC(=O)O)C(=O)[CH]C(=O)O + [H], 93.5
methyl: CCC(=O)N(C)CC(=O)O, C[CH]C(=O)N(C)CC(=O)O + [H], 93.6
chloro: CN(CC(=O)O)C(=O)CCl, CN(CC(=O)O)C(=O)[CH]Cl + [H], 93.8
2-hydroxyethyl: CN(CC(=O)O)C(=O)CCCO, CN(CC(=O)O)C(=O)[CH]CCO + [H], 94.4
isopropyl: CC(C)CC(=O)N(C)CC(=O)O, CC(C)[CH]C(=O)N(C)CC(=O)O + [H], 94.4
carbamoyl: CN(CC(=O)O)C(=O)CC(N)=O, CN(CC(=O)O)C(=O)[CH]C(N)=O + [H], 94.4
aminomethyl: CN(CC(=O)O)C(=O)CCN, CN(CC(=O)O)C(=O)[CH]CN + [H], 95.7
trifluoromethyl: CN(CC(=O)O)C(=O)CC(F)(F)F, CN(CC(=O)O)C(=O)[CH]C(F)(F)F + [H], 100.6

**Proton affinity**

substituent: molecule, product, proton affinity (kcal/mol)
fluoro: O=C(CF)C[N+](=O)[O-], O=[N+]([O-])CC(=[OH+])CF, 175.8
nitrooxy: O=C(CO[N+](=O)[O-])C[N+](=O)[O-], O=[N+]([O-])CC(=[OH+])CO[N+](=O)[O-], 182.0
chloro: O=C(CCl)C[N+](=O)[O-], O=[N+]([O-])CC(=[OH+])CCl, 183.2
hydroxy: O=C(CO)C[N+](=O)[O-], O=[N+]([O-])CC(=[OH+])CO, 184.3
methylsulfonyl: CS(=O)(=O)CC(=O)C[N+](=O)[O-], CS(=O)(=O)CC(=[OH+])C[N+](=O)[O-], 186.6
ethynyl: C#CCC(=O)C[N+](=O)[O-], C#CCC(=[OH+])C[N+](=O)[O-], 186.9
methylperoxy: COOCC(=O)C[N+](=O)[O-], COOCC(=[OH+])C[N+](=O)[O-], 191.3
vinyl: C=CCC(=O)C[N+](=O)[O-], C=CCC(=[OH+])C[N+](=O)[O-], 191.8
ethyl: CCCC(=O)C[N+](=O)[O-], CCCC(=[OH+])C[N+](=O)[O-], 192.0
phenyl: O=C(Cc1ccccc1)C[N+](=O)[O-], O=[N+]([O-])CC(=[OH+])Cc1ccccc1, 195.0
tert-butyl: CC(C)(C)CC(=O)C[N+](=O)[O-], CC(C)(C)CC(=[OH+])C[N+](=O)[O-], 195.1
benzyl: O=C(CCc1ccccc1)C[N+](=O)[O-], O=[N+]([O-])CC(=[OH+])CCc1ccccc1, 198.1